Computed conformers (isolated molecules, atoms numbered as in the SMILES, hydrogens last, from a machine-learned potential, ±0.1 kcal/mol):

**C[C@H](CC[N+](=O)[O-])N(C)C**

| conformer | shape | relative energy (kcal/mol) |
| --- | --- | --- |
| 1 | C1-C2-C3-C4 176°; C2-C3-C4-N5 78°; C3-C4-N5-O6 -140°; C1-C2-N8-C9 -78° | 0.00 |
| 2 | C1-C2-C3-C4 173°; C2-C3-C4-N5 -63°; C3-C4-N5-O6 124°; C1-C2-N8-C9 -80° | 0.15 |
| 3 | C1-C2-C3-C4 -179°; C2-C3-C4-N5 -176°; C3-C4-N5-O6 -85°; C1-C2-N8-C9 -70° | 0.43 |
| 4 | C1-C2-C3-C4 -63°; C2-C3-C4-N5 -74°; C3-C4-N5-O6 -49°; C1-C2-N8-C9 -165° | 1.48 |
| 5 | C1-C2-C3-C4 58°; C2-C3-C4-N5 58°; C3-C4-N5-O6 -109°; C1-C2-N8-C9 -74° | 1.74 |

**CN[C@H]1CO[C@H]2CC(C(C)=O)(C(C)=O)C[C@H](N(C)C)[C@@H]2[C@H](SC)C1**

| conformer | shape | relative energy (kcal/mol) |
| --- | --- | --- |
| 1 | C1-N2-C3-C4 55°; C7-C8-C9-C10 -166°; C7-C8-C12-C13 -45°; C15-C16-N17-C18 169°; C20-C21-S22-C23 150° | 0.00 |
| 2 | C1-N2-C3-C4 82°; C7-C8-C9-C10 -42°; C7-C8-C12-C13 -64°; C15-C16-N17-C18 167°; C20-C21-S22-C23 141° | 0.46 |
| 3 | C1-N2-C3-C4 -56°; C7-C8-C9-C10 179°; C7-C8-C12-C13 -53°; C15-C16-N17-C18 170°; C20-C21-S22-C23 152° | 1.82 |
| 4 | C1-N2-C3-C4 161°; C7-C8-C9-C10 -41°; C7-C8-C12-C13 -64°; C15-C16-N17-C18 168°; C20-C21-S22-C23 147° | 1.87 |
| 5 | C1-N2-C3-C4 168°; C7-C8-C9-C10 177°; C7-C8-C12-C13 -50°; C15-C16-N17-C18 82°; C20-C21-S22-C23 64°; O5 on C6 equatorial; C9 on C8 axial; C12 on C8 equatorial; N17 on C16 axial; C21 on C20 equatorial | 3.57 |

**CN[C@H]1CO[C@@H]2CC(C(C)=O)(C(C)=O)C[C@H](N(C)C)[C@H]2[C@H](SC)C1**

| conformer | shape | relative energy (kcal/mol) |
| --- | --- | --- |
| 1 | C1-N2-C3-C4 74°; C7-C8-C9-C10 -165°; C7-C8-C12-C13 -43°; C15-C16-N17-C18 70°; C20-C21-S22-C23 167°; O5 on C6 equatorial; C9 on C8 equatorial; C12 on C8 axial; N17 on C16 equatorial; C21 on C20 equatorial | 0.00 |
| 2 | C1-N2-C3-C4 161°; C7-C8-C9-C10 -77°; C7-C8-C12-C13 173°; C15-C16-N17-C18 73°; C20-C21-S22-C23 167°; O5 on C6 equatorial; C9 on C8 equatorial; C12 on C8 axial; N17 on C16 equatorial; C21 on C20 equatorial | 0.88 |
| 3 | C1-N2-C3-C4 -63°; C7-C8-C9-C10 -43°; C7-C8-C12-C13 -164°; C15-C16-N17-C18 -57°; C20-C21-S22-C23 171°; O5 on C6 equatorial; C9 on C8 axial; C12 on C8 equatorial; N17 on C16 equatorial; C21 on C20 equatorial | 1.28 |
| 4 | C1-N2-C3-C4 159°; C7-C8-C9-C10 -42°; C7-C8-C12-C13 -71°; C15-C16-N17-C18 -59°; C20-C21-S22-C23 -48°; O5 on C6 equatorial; C9 on C8 axial; C12 on C8 equatorial; N17 on C16 equatorial; C21 on C20 equatorial | 2.21 |
| 5 | C1-N2-C3-C4 -66°; C7-C8-C9-C10 -69°; C7-C8-C12-C13 -43°; C15-C16-N17-C18 70°; C20-C21-S22-C23 171°; O5 on C6 equatorial; C9 on C8 equatorial; C12 on C8 axial; N17 on C16 equatorial; C21 on C20 equatorial | 2.70 |

**O=C(O)CCC(=O)OC(=O)C[C@H]1CO1**

| conformer | shape | relative energy (kcal/mol) |
| --- | --- | --- |
| 1 | O1-C2-O3-H15 0°; O1-C2-C4-C5 2°; C2-C4-C5-C6 -62°; C4-C5-C6-O7 -29°; C5-C6-O8-C9 -165° | 0.00 |
| 2 | O1-C2-O3-H15 1°; O1-C2-C4-C5 -5°; C2-C4-C5-C6 -66°; C4-C5-C6-O7 -19°; C5-C6-O8-C9 -175° | 0.05 |
| 3 | O1-C2-O3-H15 0°; O1-C2-C4-C5 -7°; C2-C4-C5-C6 -65°; C4-C5-C6-O7 -22°; C5-C6-O8-C9 41° | 0.76 |
| 4 | O1-C2-O3-H15 -1°; O1-C2-C4-C5 6°; C2-C4-C5-C6 67°; C4-C5-C6-O7 24°; C5-C6-O8-C9 -32° | 0.93 |

**O=C(O)c1cnnc2occc12**

| conformer | shape | relative energy (kcal/mol) |
| --- | --- | --- |
| 1 | O1-C2-O3-H13 0°; O1-C2-C4-C5 180° | 0.00 |
| 2 | O1-C2-O3-H13 0°; O1-C2-C4-C5 1° | 0.58 |
| 3 | O1-C2-O3-H13 171°; O1-C2-C4-C5 -28° | 7.56 |

**Cc1ccc(CC#CC(C)C)cc1**

| conformer | shape | relative energy (kcal/mol) |
| --- | --- | --- |
| 1 | C4-C5-C6-C7 168° | 0.00 |
| 2 | C4-C5-C6-C7 -91° | 0.60 |
| 3 | C4-C5-C6-C7 -90° | 0.60 |
| 4 | C4-C5-C6-C7 -104° | 0.60 |